## Computed electron affinities of radicals (isolated molecules, 298.15 K, machine-learned potential, ±0.6 kcal/mol)

radical	anion	electron affinity (kcal/mol)
N#Cc1ccc(C(=O)C=CC[O])cc1	N#Cc1ccc(C(=O)C=CC[O-])cc1	63.3
[CH2]C(=O)Oc1ccc(-c2ccc(C)cc2)cc1	[CH2-]C(=O)Oc1ccc(-c2ccc(C)cc2)cc1	51.9
O=S(=O)([N]c1cc(B(O)O)ncc1O)c1cn[nH]n1	O=S(=O)([N-]c1cc(B(O)O)ncc1O)c1cn[nH]n1	86.9
[O]B(O)c1cc(NS(=O)(=O)c2cn[nH]n2)c(O)cn1	O=S(=O)(Nc1cc(B([O-])O)ncc1O)c1cn[nH]n1	81.1
[O]c1cnc(B(O)O)cc1NS(=O)(=O)c1cn[nH]n1	O=S(=O)(Nc1cc(B(O)O)ncc1[O-])c1cn[nH]n1	77.0
O=S(=O)(Nc1cc(B(O)O)ncc1O)C1=N[N]N=C1	O=S(=O)(Nc1cc(B(O)O)ncc1O)c1cn[n-]n1	118.9
O=C1C[C]1CCO	O=C1C[C-]1CCO	50.8
[O]CCC1CC1=O	O=C1CC1CC[O-]	52.0
[C]#CC1CC(C=C)OC1=O	[C-]#CC1CC(C=C)OC1=O	79.3
C#C[C]1CC(C=C)OC1=O	C#C[C-]1CC(C=C)OC1=O	49.3
[C]#Cc1c[nH]c2cc(C=C)ccc12	[C-]#Cc1c[nH]c2cc(C=C)ccc12	65.1
C#CC1=C[N]c2cc(C=C)ccc21	C#Cc1c[n-]c2cc(C=C)ccc12	63.4